Acidities of COCC=CB(O)O, calculated (gas phase, 298.15 K, from a machine-learned potential, ±1.9 kJ/mol)

ion formed	atom	deprotonation enthalpy (kJ/mol)
COCC=CB([O-])O	O	1507.8